## Enthalpies of homolysis, computed (isolated molecules, 298.15 K, ±2 kJ/mol)

### CCc1cccc(NCCO)c1

bond: radicals formed | enthalpy of homolysis (kJ/mol)
C-H: CCc1[c]ccc(NCCO)c1 + [H] | 475
C-H: CCc1cc[c]c(NCCO)c1 + [H] | 471
C-H: CCc1c[c]cc(NCCO)c1 + [H] | 470
C-H: CCc1[c]c(NCCO)ccc1 + [H] | 468
O-H: CCc1cccc(NCC[O])c1 + [H] | 442
C-C: [CH2]C + OCCNc1c[c]ccc1 | 426
C-H: [CH2]Cc1cccc(NCCO)c1 + [H] | 426
C-N: CCc1c[c]ccc1 + [NH]CCO | 417
C-O: [CH2]CNc1cccc(CC)c1 + [OH] | 400
C-H: CCc1cccc(NC[CH]O)c1 + [H] | 392
C-H: CCc1cccc(N[CH]CO)c1 + [H] | 376
C-H: C[CH]c1cccc(NCCO)c1 + [H] | 366
N-H: CCc1cccc([N]CCO)c1 + [H] | 363
C-C: [CH2]Nc1cccc(CC)c1 + [CH2]O | 330
C-C: [CH3] + [CH2]c1cccc(NCCO)c1 | 324
C-N: CCc1cccc([NH])c1 + [CH2]CO | 310

### CCc1cccc(NCCl)c1

C-H: CCc1[c]ccc(NCCl)c1 + [H] | 475
C-H: CCc1cc[c]c(NCCl)c1 + [H] | 474
C-H: CCc1[c]c(NCCl)ccc1 + [H] | 471
C-H: CCc1c[c]cc(NCCl)c1 + [H] | 471
C-N: CCc1c[c]ccc1 + [NH]CCl | 430
C-C: [CH2]C + ClCNc1c[c]ccc1 | 429
C-H: [CH2]Cc1cccc(NCCl)c1 + [H] | 425
C-H: CCc1cccc(N[CH]Cl)c1 + [H] | 397
N-H: CCc1cccc([N]CCl)c1 + [H] | 385
C-H: C[CH]c1cccc(NCCl)c1 + [H] | 365
C-Cl: [CH2]Nc1cccc(CC)c1 + [Cl] | 330
C-C: [CH3] + [CH2]c1cccc(NCCl)c1 | 325
C-N: CCc1cccc([NH])c1 + [CH2]Cl | 313

### CCc1cccc(NCF)c1

C-H: CCc1[c]ccc(NCF)c1 + [H] | 475
C-H: CCc1cc[c]c(NCF)c1 + [H] | 474
C-H: CCc1[c]c(NCF)ccc1 + [H] | 472
C-H: CCc1c[c]cc(NCF)c1 + [H] | 471
C-F: [CH2]Nc1cccc(CC)c1 + [F] | 458
C-C: [CH2]C + FCNc1c[c]ccc1 | 428
C-N: CCc1c[c]ccc1 + [NH]CF | 426
C-H: [CH2]Cc1cccc(NCF)c1 + [H] | 426
C-H: CCc1cccc(N[CH]F)c1 + [H] | 412
N-H: CCc1cccc([N]CF)c1 + [H] | 384
C-H: C[CH]c1cccc(NCF)c1 + [H] | 368
C-N: CCc1cccc([NH])c1 + [CH2]F | 337
C-C: [CH3] + [CH2]c1cccc(NCF)c1 | 325

### CCc1cccc(NCN(C)C)c1

C-H: CCc1[c]ccc(NCN(C)C)c1 + [H] | 475
C-H: CCc1cc[c]c(NCN(C)C)c1 + [H] | 473
C-H: CCc1[c]c(NCN(C)C)ccc1 + [H] | 472
C-H: CCc1c[c]cc(NCN(C)C)c1 + [H] | 469
C-C: [CH2]C + CN(C)CNc1c[c]ccc1 | 426
C-H: [CH2]Cc1cccc(NCN(C)C)c1 + [H] | 425
C-N: CCc1c[c]ccc1 + CN(C)C[NH] | 422
C-H: [CH2]N(C)CNc1cccc(CC)c1 + [H] | 386
C-H: CCc1cccc(N[CH]N(C)C)c1 + [H] | 379
N-H: CCc1cccc([N]CN(C)C)c1 + [H] | 371
C-H: C[CH]c1cccc(NCN(C)C)c1 + [H] | 370
C-N: CCc1cccc(NC[N]C)c1 + [CH3] | 335
C-C: [CH3] + [CH2]c1cccc(NCN(C)C)c1 | 324
C-N: [CH2]Nc1cccc(CC)c1 + C[N]C | 307
C-N: CCc1cccc([NH])c1 + [CH2]N(C)C | 282

### CCc1cccc(NCO)c1

C-H: CCc1[c]ccc(NCO)c1 + [H] | 475
C-H: CCc1c[c]cc(NCO)c1 + [H] | 470
C-H: CCc1cc[c]c(NCO)c1 + [H] | 469
C-H: CCc1[c]c(NCO)ccc1 + [H] | 467
O-H: CCc1cccc(NC[O])c1 + [H] | 446
C-C: [CH2]C + OCNc1c[c]ccc1 | 427
C-H: [CH2]Cc1cccc(NCO)c1 + [H] | 426
C-N: CCc1c[c]ccc1 + [NH]CO | 423
C-H: CCc1cccc(N[CH]O)c1 + [H] | 393
C-O: [CH2]Nc1cccc(CC)c1 + [OH] | 377
N-H: CCc1cccc([N]CO)c1 + [H] | 374
C-H: C[CH]c1cccc(NCO)c1 + [H] | 365
C-C: [CH3] + [CH2]c1cccc(NCO)c1 | 324
C-N: CCc1cccc([NH])c1 + [CH2]O | 312

### CCc1cccc(NCS)c1

C-H: CCc1[c]ccc(NCS)c1 + [H] | 475
C-H: CCc1cc[c]c(NCS)c1 + [H] | 471
C-H: CCc1c[c]cc(NCS)c1 + [H] | 470
C-H: CCc1[c]c(NCS)ccc1 + [H] | 468
C-C: [CH2]C + SCNc1c[c]ccc1 | 428
C-H: [CH2]Cc1cccc(NCS)c1 + [H] | 427
C-N: CCc1c[c]ccc1 + [NH]CS | 422
N-H: CCc1cccc([N]CS)c1 + [H] | 375
C-H: CCc1cccc(N[CH]S)c1 + [H] | 373
S-H: CCc1cccc(NC[S])c1 + [H] | 368
C-H: C[CH]c1cccc(NCS)c1 + [H] | 367
C-C: [CH3] + [CH2]c1cccc(NCS)c1 | 326
C-N: CCc1cccc([NH])c1 + [CH2]S | 285
C-S: [CH2]Nc1cccc(CC)c1 + [SH] | 281

### CCc1cccc(NCSC)c1

C-H: CCc1[c]ccc(NCSC)c1 + [H] | 475
C-H: CCc1cc[c]c(NCSC)c1 + [H] | 471
C-H: CCc1c[c]cc(NCSC)c1 + [H] | 470
C-H: CCc1[c]c(NCSC)ccc1 + [H] | 469
C-C: [CH2]C + CSCNc1c[c]ccc1 | 425
C-H: [CH2]Cc1cccc(NCSC)c1 + [H] | 425
C-N: CCc1c[c]ccc1 + CSC[NH] | 417
C-H: [CH2]SCNc1cccc(CC)c1 + [H] | 390
N-H: CCc1cccc([N]CSC)c1 + [H] | 369
C-H: C[CH]c1cccc(NCSC)c1 + [H] | 368
C-H: CCc1cccc(N[CH]SC)c1 + [H] | 366
C-C: [CH3] + [CH2]c1cccc(NCSC)c1 | 324
C-S: CCc1cccc(NC[S])c1 + [CH3] | 306
C-N: CCc1cccc([NH])c1 + [CH2]SC | 274
C-S: [CH2]Nc1cccc(CC)c1 + C[S] | 269

### CCc1cccc(NC[N+](=O)[O-])c1

C-H: CCc1cc[c]c(NC[N+](=O)[O-])c1 + [H] | 476
C-H: CCc1[c]ccc(NC[N+](=O)[O-])c1 + [H] | 476
C-H: CCc1c[c]cc(NC[N+](=O)[O-])c1 + [H] | 471
C-H: CCc1[c]c(NC[N+](=O)[O-])ccc1 + [H] | 470
C-C: [CH2]C + O=[N+]([O-])CNc1c[c]ccc1 | 430
C-N: CCc1c[c]ccc1 + [NH]C[N+](=O)[O-] | 427
C-H: [CH2]Cc1cccc(NC[N+](=O)[O-])c1 + [H] | 426
N-H: CCc1cccc([N]C[N+](=O)[O-])c1 + [H] | 390
C-H: C[CH]c1cccc(NC[N+](=O)[O-])c1 + [H] | 365
C-H: CCc1cccc(N[CH][N+](=O)[O-])c1 + [H] | 346
C-C: [CH3] + [CH2]c1cccc(NC[N+](=O)[O-])c1 | 325
C-N: CCc1cccc([NH])c1 + [CH2][N+](=O)[O-] | 319
C-N: [CH2]Nc1cccc(CC)c1 + O=[N+][O-] | 231